Bond strengths of CN(C)C(=O)CC1CC1 (calculated, isolated molecules, 298.15 K, machine-learned potential, ±2 kJ/mol)

bond: radicals formed; bond dissociation enthalpy (kJ/mol)
C-H: CN(C)C(=O)CC1[CH]C1 + [H] (hydrogen atom); 454
C-H: CN(C)C(=O)C[C]1CC1 + [H] (hydrogen atom); 442
C-C: [CH2]C(=O)N(C)C + [CH]1CC1; 396
C-H: [CH2]N(C)C(=O)CC1CC1 + [H] (hydrogen atom); 390
C-H: CN(C)C(=O)[CH]C1CC1 + [H] (hydrogen atom); 380
C-N: C[N]C + O=[C]CC1CC1; 374
C-N: [CH3] (methyl radical) + C[N]C(=O)CC1CC1; 367
C-C: CN(C)[C]=O + [CH2]C1CC1; 340